Calculated bond dissociation enthalpy by substituent (gas phase, 298.15 K, from a machine-learned potential, ±2 kJ/mol)

| substituent | molecule | product | bond dissociation enthalpy (kJ/mol) |
| --- | --- | --- | --- |
| H | CC#CCCc1ccccc1 | [C]#CC + [CH2]Cc1ccccc1 | 521.9 |
| amino | NCC#CCCc1ccccc1 | [C]#CCN + [CH2]Cc1ccccc1 | 522.6 |
| hydroxy | OCC#CCCc1ccccc1 | [C]#CCO + [CH2]Cc1ccccc1 | 528.6 |
| formyl | O=CCC#CCCc1ccccc1 | [C]#CCC=O + [CH2]Cc1ccccc1 | 530.2 |
| chloro | ClCC#CCCc1ccccc1 | [C]#CCCl + [CH2]Cc1ccccc1 | 530.8 |
| hydroxymethyl | OCCC#CCCc1ccccc1 | [C]#CCCO + [CH2]Cc1ccccc1 | 531.0 |
| cyano | N#CCC#CCCc1ccccc1 | [C]#CCC#N + [CH2]Cc1ccccc1 | 534.3 |
| acetamido | CC(=O)NCC#CCCc1ccccc1 | [C]#CCNC(C)=O + [CH2]Cc1ccccc1 | 534.4 |

| substituent | molecule | product | bond dissociation enthalpy (kJ/mol) |
| --- | --- | --- | --- |
| hydroxy | C=CN(O)C(=O)O | C=C[N]O + O=[C]O | 294.9 |
| acetamido | C=CN(NC(C)=O)C(=O)O | C=C[N]NC(C)=O + O=[C]O | 299.2 |
| chloro | C=CN(Cl)C(=O)O | C=C[N]Cl + O=[C]O | 301.0 |
| amino | C=CN(N)C(=O)O | C=C[N]N + O=[C]O | 314.0 |
| carbamoyl | C=CN(C(N)=O)C(=O)O | C=C[N]C(N)=O + O=[C]O | 346.0 |
| H | C=CNC(=O)O | C=C[NH] + O=[C]O | 370.0 |
| dihydroxyboryl | C=CN(B(O)O)C(=O)O | C=C[N]B(O)O + O=[C]O | 394.6 |

| substituent | molecule | product | bond dissociation enthalpy (kJ/mol) |
| --- | --- | --- | --- |
| vinyl | C=CCC(=O)CF | [CH2]C=C + O=[C]CF | 294.2 |
| phenyl | O=C(CF)Cc1ccccc1 | O=[C]CF + [CH2]c1ccccc1 | 305.4 |
| methylthio | CSCC(=O)CF | [CH2]SC + O=[C]CF | 325.4 |
| mercapto | O=C(CF)CS | O=[C]CF + [CH2]S | 326.7 |
| fluoro | O=C(CF)CF | O=[C]CF + [CH2]F | 345.7 |
| acetoxy | CC(=O)OCC(=O)CF | [CH2]OC(C)=O + O=[C]CF | 347.6 |
| methylsulfonyl | CS(=O)(=O)CC(=O)CF | [CH2]S(C)(=O)=O + O=[C]CF | 359.8 |
| hydroxymethyl | O=C(CF)CCO | O=[C]CF + [CH2]CO | 366.8 |